Computed heats of reaction (isolated molecules, 298.15 K, ±2 to 4 kJ/mol)

reaction: type; ΔH (kJ/mol)
CSC(CO)=NO = CSC(C=O)=NO + hydrogen ([H][H]): loss of hydrogen from the alcohol; 89.1
CSC(CO)=NO + hydrogen peroxide (OO) = CS(=O)C(CO)=NO + water (O): oxidation of the sulfur atom with hydrogen peroxide; -206.5
CSC(CO)=NO + chlorine (ClCl) = CSC(=NO)C(O)Cl + hydrogen chloride (Cl): chlorination of a saturated carbon; -127.1
CSC(CO)=NO + methane (C) = ethanol (CCO) + CSC=NO: exchange of groups with methane; 25.2
CSC(CO)=NO + methane (C) = methanol (CO) + CSC(C)=NO: exchange of groups with methane; 16.1
CSC(CO)=NO + hydrogen ([H][H]) = CSC(CO)NO: hydrogenation of the C=N bond; -53.6
CSC(CO)=NO + chlorine (ClCl) = OCC(=NO)SCCl + hydrogen chloride (Cl): chlorination of a saturated carbon; -111.3
CC(C)(C)C(N)C(=O)NCCc1ccccc1 + chlorine (ClCl) = CC(C)(CCl)C(N)C(=O)NCCc1ccccc1 + hydrogen chloride (Cl): chlorination of a saturated carbon; -119.1
CC(C)(C)C(N)C(=O)NCCc1ccccc1 + nitric acid (O[N+](=O)[O-]) = CC(C)(C)C(N)C(=O)NCCc1cccc([N+](=O)[O-])c1 + water (O): nitration of the aromatic ring with nitric acid; -130.3
CC(C)(C)C(N)C(=O)NCCc1ccccc1 + methane (C) = ethylbenzene (CCc1ccccc1) + CNC(=O)C(N)C(C)(C)C: exchange of groups with methane; 28.0
CC(C)(C)C(N)C(=O)NCCc1ccccc1 + methane (C) = CC(N)C(C)(C)C + O=CNCCc1ccccc1: exchange of groups with methane; 45.8
CC(C)(C)C(N)C(=O)NCCc1ccccc1 + nitric acid (O[N+](=O)[O-]) = CC(C)(C)C(N)C(=O)NCCc1ccccc1[N+](=O)[O-] + water (O): nitration of the aromatic ring with nitric acid; -115.0
CC(C)(C)C(N)C(=O)NCCc1ccccc1 + chlorine (ClCl) = CC(C)(C)C(N)C(=O)NCCc1cccc(Cl)c1 + hydrogen chloride (Cl): chlorination of the aromatic ring; -124.1
CC(C)(C)C(N)C(=O)NCCc1ccccc1 + water (O) = CC(C)(C)C(N)C(=O)O + NCCc1ccccc1: hydrolysis of the C(=O)-N bond; 38.4
CC(C)(C)C(N)C(=O)NCCc1ccccc1 + chlorine (ClCl) = CC(C)(C)C(N)C(=O)NCC(Cl)c1ccccc1 + hydrogen chloride (Cl): chlorination of a saturated carbon; -124.6